## Computed reaction enthalpies from bond strengths (isolated molecules, 298.15 K, bond dissociation enthalpies in kJ/mol, from a machine-learned potential, ±2 kJ/mol)

CC(C)C(O)C(=O)OCC(N)=O + water (O) → hydroxylamine (NO) + CC(C)C(O)C(=O)OCC=O: ΔH 272.8 kJ/mol
  broken: N-C in CC(C)C(O)C(=O)OCC(N)=O 417.9, O-H in water (O) 496.4
  formed: N-O in hydroxylamine (NO) 265.9, C-H in CC(C)C(O)C(=O)OCC=O 375.6

CC(C)C(O)C(=O)OCCO + hydrogen bromide (Br) → CC(C)C(O)C(=O)OCBr + methanol (CO): ΔH 42.0 kJ/mol
  broken: C-C in CC(C)C(O)C(=O)OCCO 364.9, Br-H in hydrogen bromide (Br) 364.7
  formed: C-Br in CC(C)C(O)C(=O)OCBr 286.0, C-H in methanol (CO) 401.6